Computed acidities of CSC(NCN)C(=O)O (isolated molecules, 298.15 K, ±2 kJ/mol):

{"ion_formed": "CSC(NCN)C(=O)[O-]", "atom": "O", "deprotonation_enthalpy_kj_per_mol": 1403.6}
{"ion_formed": "CS[C-](NCN)C(=O)O", "atom": "C", "deprotonation_enthalpy_kj_per_mol": 1489.0}